Conformers, calculated (isolated molecules, atoms numbered as in the SMILES, hydrogens last, ±0.004 eV)

CC#C/C=N/C(=O)C[N+](=O)[O-]:

conformer: shape | relative energy (eV)
1: C4-N5-C6-O7 -51°; N5-C6-C8-N9 -43°; C6-C8-N9-O10 -50° | 0.000
2: C4-N5-C6-O7 -37°; N5-C6-C8-N9 -176°; C6-C8-N9-O10 -94° | 0.005
3: C4-N5-C6-O7 36°; N5-C6-C8-N9 176°; C6-C8-N9-O10 -85° | 0.006

CC#C/C=N\C(=O)C[N+](=O)[O-]:

1: C4-N5-C6-O7 -95°; N5-C6-C8-N9 -168°; C6-C8-N9-O10 -95° | 0.000
2: C4-N5-C6-O7 -96°; N5-C6-C8-N9 -167°; C6-C8-N9-O10 -97° | 0.001
3: C4-N5-C6-O7 94°; N5-C6-C8-N9 172°; C6-C8-N9-O10 -85° | 0.010
4: C4-N5-C6-O7 74°; N5-C6-C8-N9 31°; C6-C8-N9-O10 -116° | 0.019

O=C(N[C@H]1CCCSC1)C1CCOCC1:

1: O1-C2-N3-C4 5°; C2-N3-C4-C5 79°; O1-C2-C10-C11 48° | 0.000
2: O1-C2-N3-C4 -2°; C2-N3-C4-C5 160°; O1-C2-C10-C11 -64° | 0.075
3: O1-C2-N3-C4 6°; C2-N3-C4-C5 78°; O1-C2-C10-C11 -119° | 0.125
4: O1-C2-N3-C4 -4°; C2-N3-C4-C5 168°; O1-C2-C10-C11 105° | 0.146

C1C[C@@H]2NCNC[C@H]2N1:

1: C2 on C3 equatorial; N9 on C8 equatorial | 0.000
2: C2 on C3 equatorial; N9 on C8 equatorial | 0.019
3: C2 on C3 equatorial; N9 on C8 equatorial | 0.122
4: differs in other angles | 0.247
5: differs in other angles | 0.289

O=C(Oc1ccccc1)c1ccc2cnncc2c1:

1: O1-C2-O3-C4 0°; C2-O3-C4-C5 -76°; O1-C2-C10-C11 -2° | 0.000
2: O1-C2-O3-C4 -1°; C2-O3-C4-C5 -64°; O1-C2-C10-C11 180° | 0.008
3: O1-C2-O3-C4 1°; C2-O3-C4-C5 -104°; O1-C2-C10-C11 -179° | 0.010
4: O1-C2-O3-C4 -145°; C2-O3-C4-C5 -141°; O1-C2-C10-C11 30° | 0.267
5: O1-C2-O3-C4 -145°; C2-O3-C4-C5 -141°; O1-C2-C10-C11 -146° | 0.277

Nc1nc(C2CC2)c[nH]1:

1: H10-N1-C2-N3 127°; N3-C4-C5-C6 -163° | 0.000
2: H10-N1-C2-N3 3°; N3-C4-C5-C6 -141° | 0.029